Conformers (computed, isolated molecules, atoms numbered as in the SMILES, hydrogens last, machine-learned potential, ±0.4 kJ/mol)

N#Cc1cnccc1Cc1ccccc1

| conformer | shape | relative energy (kJ/mol) |
| --- | --- | --- |
| 1 | C7-C8-C9-C10 -95°; C8-C9-C10-C11 -104° | 0.0 |
| 2 | C7-C8-C9-C10 90°; C8-C9-C10-C11 -81° | 0.1 |
| 3 | C7-C8-C9-C10 54°; C8-C9-C10-C11 71° | 1.9 |

N#Cc1cnccc1O

| conformer | shape | relative energy (kJ/mol) |
| --- | --- | --- |
| 1 | C7-C8-O9-H13 180° | 0.0 |
| 2 | C7-C8-O9-H13 0° | 10.1 |

NC(=O)c1ccncc1Br

| conformer | shape | relative energy (kJ/mol) |
| --- | --- | --- |
| 1 | H11-N1-C2-O3 170°; N1-C2-C4-C5 -141° | 0.0 |
| 2 | H11-N1-C2-O3 9°; N1-C2-C4-C5 -54° | 5.8 |

NC(=O)c1ccncc1C1CC1

| conformer | shape | relative energy (kJ/mol) |
| --- | --- | --- |
| 1 | H13-N1-C2-O3 6°; N1-C2-C4-C5 156°; C8-C9-C10-C11 -20° | 0.0 |
| 2 | H13-N1-C2-O3 7°; N1-C2-C4-C5 -44°; C8-C9-C10-C11 106° | 0.1 |
| 3 | H13-N1-C2-O3 6°; N1-C2-C4-C5 -44°; C8-C9-C10-C11 -34° | 0.5 |